## Calculated reaction enthalpies from bond strengths (gas phase, 298.15 K, bond dissociation enthalpies in kJ/mol, from a machine-learned potential, ±2 kJ/mol)

C=CC(C)(C)COC + methane, C → COCC(C)(C)C + ethylene, C=C; broken C-C in C=CC(C)(C)COC 411.5, C-H in methane, C 438.0; formed C-C in COCC(C)(C)C 370.7, C-H in ethylene, C=C 462.1; ΔH 849.5 - 832.8 = 16.7 kJ/mol